## Geometry, calculated (isolated molecules, Å, at the energy minimum)

19
C7H10O2
C 0.717 -0.155 0.809
H -1.326 0.575 0.556
C 1.167 -0.090 -0.446
C -0.766 0.772 2.679
C 0.365 0.361 -1.627
H 0.145 0.901 3.244
H -0.705 0.225 -1.486
O -0.113 -0.075 -3.893
H -1.511 1.536 2.832
C -1.229 -0.625 2.407
H 1.405 -0.500 1.576
H 2.187 -0.380 -0.655
H 0.509 1.429 -1.820
H -0.630 -1.439 2.788
H -2.290 -0.813 2.376
C -0.630 0.195 1.289
C 0.760 -0.343 -2.898
O 1.725 -1.041 -3.057
H 0.220 -0.534 -4.673

Structure: O=C(O)C/C=C\C1CC1

36
C13H15N2O3PS2
C -2.618 2.248 -2.818
C 1.757 -1.784 2.388
N 2.295 -2.957 2.044
H 0.886 3.879 2.254
H -1.721 0.700 0.721
C 0.279 2.993 2.074
H 2.361 -4.463 0.649
H -1.904 -2.409 -0.542
C 0.809 -1.136 1.602
H 2.977 0.711 0.702
O 0.944 -0.060 -2.121
N -1.601 1.673 -2.247
C -1.592 0.344 -2.577
H -0.528 2.986 2.807
O -1.962 -1.537 -0.135
C 0.404 -1.744 0.423
C 2.354 1.602 0.782
S -0.317 -0.721 -1.991
H -2.750 -1.095 -3.759
H 2.100 -1.349 3.319
P 1.334 1.507 2.303
H 3.015 2.463 0.878
H 0.668 -3.458 -0.875
C -2.593 -0.096 -3.392
H -2.846 3.297 -2.714
C -0.695 -0.935 -0.226
C 0.115 0.179 1.832
H -0.560 0.093 2.688
H -0.146 3.059 1.072
C 0.947 -2.963 0.045
C -0.693 0.399 0.533
H -0.233 1.166 -0.086
S -3.605 1.218 -3.783
H 1.776 1.705 -0.137
C 1.895 -3.518 0.898
O -0.554 -1.998 -2.612

Structure: CP(C)[C@H]1C[C@@](O)(S(=O)(=O)c2cscn2)c2ccncc21

34
C11H20O2S
H -1.153 -4.053 -1.601
H 1.538 -1.174 -0.522
H 0.250 0.691 2.590
H -1.862 0.358 -1.106
H 2.019 3.369 0.709
H -0.348 4.126 0.431
O 0.534 -1.318 -3.002
H -1.452 2.491 1.878
H 2.445 1.070 1.585
C 0.713 -1.075 1.483
H -0.141 0.686 -1.224
H 0.070 2.890 -0.735
H 0.913 -2.699 0.086
C -0.089 3.071 0.331
C 1.195 2.766 1.093
H 1.676 -1.269 1.960
C 1.541 1.283 1.010
C 0.730 -1.624 0.058
O -1.926 -1.634 -2.857
C -0.920 0.714 0.805
C -0.388 -3.623 -2.241
H 0.611 -3.850 -1.883
C -1.240 2.209 0.843
H 1.062 3.043 2.144
H -1.719 0.183 1.335
H -0.041 -1.620 2.059
H -0.512 -3.978 -3.261
H -1.414 -1.865 -0.153
C 0.396 0.418 1.538
C -0.594 -1.321 -0.633
H 1.766 1.027 -0.028
S -0.611 -1.871 -2.333
C -0.899 0.176 -0.627
H -2.149 2.404 0.269

Structure: CS(=O)(=O)[C@H]1CC[C@H]2CCCC[C@H]2C1

34
C11H20O2S
C -1.607 -2.858 -0.999
C -1.253 -3.025 0.475
O 2.106 1.525 2.521
H 2.736 3.250 -0.469
H -2.650 -2.537 -1.082
C -0.516 0.688 1.279
H -0.145 0.694 -2.629
C 2.795 3.126 0.607
H -0.238 0.576 2.327
H 1.166 0.177 -1.574
H -1.921 -3.747 0.948
H -1.033 -1.810 2.253
H -2.350 -1.320 1.196
H -1.527 -3.812 -1.520
H 0.066 2.750 1.120
H 0.773 2.609 -1.326
C -0.770 -0.478 -0.932
C -1.317 -1.688 1.205
H -1.559 1.021 1.255
H -0.239 -3.428 0.557
H 3.834 3.032 0.916
H -0.919 2.324 -0.994
H 0.617 -1.003 0.602
H -1.806 -0.109 -0.982
H 2.320 3.948 1.135
O 2.645 0.557 0.301
C 0.142 0.554 -1.584
H 0.326 -2.171 -1.649
C -0.710 -1.817 -1.658
C 0.081 1.900 -0.869
C -0.418 -0.647 0.547
H -0.988 -1.680 -2.706
C 0.318 1.801 0.640
S 2.042 1.598 1.088

Structure: CS(=O)(=O)[C@H]1CC[C@H]2CCCC[C@@H]2C1

34
C11H20O2S
H 0.956 -2.119 2.631
C -0.858 -2.843 0.661
C -2.001 3.139 -1.676
C 1.323 -2.032 1.604
H 1.070 -3.110 -0.252
H -2.211 -1.259 0.076
C -0.466 -0.373 0.971
H -2.546 3.049 -0.742
H -0.376 0.730 -1.656
H 2.850 -0.425 -0.047
C 1.499 1.132 -0.662
H 2.010 1.345 -1.599
S -0.262 3.026 -1.373
C 0.642 -3.100 0.754
H -2.293 2.372 -2.389
H -0.434 1.773 1.214
H -0.901 -0.453 1.973
H -2.150 4.126 -2.107
H -1.336 -3.598 0.035
H 2.401 -2.202 1.638
C 1.777 -0.294 -0.197
H 0.831 -4.086 1.181
C -0.006 1.343 -0.830
H 1.484 -0.994 -0.983
C -0.752 1.044 0.466
C 1.044 -0.612 1.106
H -0.773 -1.394 -0.918
H -1.300 -2.929 1.658
C -1.135 -1.447 0.113
H -1.829 1.163 0.330
O 0.403 3.183 -2.636
O 0.053 3.911 -0.287
H 1.866 1.842 0.083
H 1.420 0.091 1.858

Structure: CS(=O)(=O)[C@H]1CC[C@@H]2CCCC[C@@H]2C1

21
C8H12S
H 0.202 0.290 -1.703
H -2.319 2.058 -0.414
C 0.090 -0.966 2.653
C -0.481 -0.684 0.063
H -1.874 1.641 1.231
H 0.316 -1.074 3.685
H -2.622 -0.522 0.523
S 2.172 0.289 -0.379
H -0.017 2.505 -0.844
C 0.395 0.379 -0.630
H 2.042 -2.120 -0.496
H 2.115 -1.381 -2.118
H 0.360 1.994 0.795
C -1.659 1.434 0.184
H 3.568 -1.469 -1.111
H -2.181 -0.198 -1.154
C -0.153 -0.848 1.478
H -0.403 -1.651 -0.435
C -1.874 -0.059 -0.116
C -0.166 1.711 -0.116
C 2.490 -1.331 -1.097

Structure: C#C[C@H]1CCC[C@H]1SC